**Calculated conformers (isolated molecules, atoms numbered as in the SMILES, hydrogens last, ±0.4 kJ/mol)**

**C[C@@H](N)[C@H]1CO1**

conformer  shape                                 energy above the lowest (kJ/mol)
1          C1-C2-N3-H11 -178°; C1-C2-C4-C5 97°   0.00
2          C1-C2-N3-H11 -177°; C1-C2-C4-C5 -24°  7.00
3          C1-C2-N3-H11 -171°; C1-C2-C4-C5 -18°  8.87
4          C1-C2-N3-H11 -62°; C1-C2-C4-C5 84°    12.07

**C[C@@H](N)CC#N**

conformer  shape                                 energy above the lowest (kJ/mol)
1          C1-C2-N3-H11 -58°; C1-C2-C4-C5 179°   0.00
2          C1-C2-N3-H11 179°; C1-C2-C4-C5 -179°  1.80
3          C1-C2-N3-H11 -179°; C1-C2-C4-C5 -63°  1.84
4          C1-C2-N3-H11 60°; C1-C2-C4-C5 63°     4.84
5          C1-C2-N3-H11 -170°; C1-C2-C4-C5 -56°  6.79